**Conformers (calculated, gas phase, atoms numbered as in the SMILES, hydrogens last, from a machine-learned potential, ±0.1 kcal/mol)**

CC[C@@H]1O[C@@H]1c1ccco1:

conformer: shape | energy above the lowest (kcal/mol)
1: C1-C2-C3-O4 160°; O4-C5-C6-C7 0° | 0.00
2: C1-C2-C3-O4 -72°; O4-C5-C6-C7 -2° | 0.15
3: C1-C2-C3-O4 154°; O4-C5-C6-C7 139° | 1.07

CC[C@@H]1O[C@H]1c1ccco1:

1: C1-C2-C3-O4 -74°; O4-C5-C6-C7 -129° | 0.00
2: C1-C2-C3-O4 163°; O4-C5-C6-C7 7° | 0.48
3: C1-C2-C3-O4 48°; O4-C5-C6-C7 -128° | 0.49
4: C1-C2-C3-O4 49°; O4-C5-C6-C7 9° | 0.83

c1ccc(C[C@@H]2CCOc3ncc4c(c32)NCN4)cc1:

1: C3-C4-C5-C6 -95°; C4-C5-C6-C7 -176° | 0.00
2: C3-C4-C5-C6 80°; C4-C5-C6-C7 -175° | 0.89
3: C3-C4-C5-C6 -97°; C4-C5-C6-C7 -174° | 2.70
4: C3-C4-C5-C6 -72°; C4-C5-C6-C7 -63° | 3.57

CP(C)[C@@]1(O)C[C@@H](S)S[C@H]1NC(=O)c1nnc(Br)o1:

1: C1-P2-C4-O5 44°; P2-C4-O5-H26 -60°; C6-C7-S8-H30 63°; S9-C10-N11-C12 -140°; C10-N11-C12-O13 -3° | 0.00
2: C1-P2-C4-O5 46°; P2-C4-O5-H26 -169°; C6-C7-S8-H30 -55°; S9-C10-N11-C12 -141°; C10-N11-C12-O13 2° | 0.47
3: C1-P2-C4-O5 45°; P2-C4-O5-H26 -60°; C6-C7-S8-H30 -81°; S9-C10-N11-C12 -140°; C10-N11-C12-O13 -2° | 0.91
4: C1-P2-C4-O5 52°; P2-C4-O5-H26 -169°; C6-C7-S8-H30 60°; S9-C10-N11-C12 51°; C10-N11-C12-O13 3° | 1.82
5: C1-P2-C4-O5 44°; P2-C4-O5-H26 -59°; C6-C7-S8-H30 -80°; S9-C10-N11-C12 -141°; C10-N11-C12-O13 -1° | 4.11

CP(C)[C@@]1(O)C[C@H](S)S[C@@H]1NC(=O)c1nnc(Br)o1:

1: C1-P2-C4-O5 178°; P2-C4-O5-H26 -43°; C6-C7-S8-H30 -58°; S9-C10-N11-C12 134°; C10-N11-C12-O13 0° | 0.00
2: C1-P2-C4-O5 -76°; P2-C4-O5-H26 163°; C6-C7-S8-H30 -161°; S9-C10-N11-C12 126°; C10-N11-C12-O13 -9° | 0.09
3: C1-P2-C4-O5 -54°; P2-C4-O5-H26 156°; C6-C7-S8-H30 -157°; S9-C10-N11-C12 93°; C10-N11-C12-O13 0° | 2.00
4: C1-P2-C4-O5 -52°; P2-C4-O5-H26 -76°; C6-C7-S8-H30 170°; S9-C10-N11-C12 160°; C10-N11-C12-O13 5°; hydrogen bond O5-H···O13 2.02 Å | 2.52

CP(C)[C@@]1(O)C[C@H](S)S[C@H]1NC(=O)c1nnc(Br)o1:

1: C1-P2-C4-O5 -53°; P2-C4-O5-H26 154°; C6-C7-S8-H30 61°; S9-C10-N11-C12 -126°; C10-N11-C12-O13 -2° | 0.00
2: C1-P2-C4-O5 40°; P2-C4-O5-H26 -87°; C6-C7-S8-H30 -60°; S9-C10-N11-C12 -162°; C10-N11-C12-O13 -7°; hydrogen bond O5-H···O13 1.97 Å | 0.15
3: C1-P2-C4-O5 44°; P2-C4-O5-H26 70°; C6-C7-S8-H30 -74°; S9-C10-N11-C12 -132°; C10-N11-C12-O13 -3° | 1.87
4: C1-P2-C4-O5 -52°; P2-C4-O5-H26 161°; C6-C7-S8-H30 -162°; S9-C10-N11-C12 56°; C10-N11-C12-O13 2° | 1.95
5: C1-P2-C4-O5 -65°; P2-C4-O5-H26 -71°; C6-C7-S8-H30 168°; S9-C10-N11-C12 -169°; C10-N11-C12-O13 0°; hydrogen bond O5-H···O13 1.97 Å | 2.94